Calculated geometry (gas phase, Å, at the energy minimum)

**OB(O)C(O)(O)COC(F)(F)F, C3H6BF3O5**

Rotational constants (GHz): 1.629, 0.527, 0.474

18
OB(O)C(O)(O)COC(F)(F)F
O 0.1146 1.1306 0.8137
O -1.6085 -2.1889 -1.2724
O 1.0580 -1.5312 -1.3586
H 1.8985 0.3638 0.0733
F -0.2144 2.7101 2.2418
O -2.2452 -0.2658 -0.0705
F 0.6302 0.8636 2.9621
H -2.5324 -2.4261 -1.1689
O 0.1135 0.5242 -1.9068
H 0.5263 -2.1681 -1.8449
C 0.2077 -0.4965 -0.9320
H 1.0094 0.7435 -2.1835
C 0.5863 1.7086 1.9269
F 1.8225 2.1866 1.7678
B -1.3065 -0.9841 -0.7232
H -1.8958 0.5607 0.2740
C 0.8924 0.0247 0.3222
H 0.9433 -0.7557 1.0790

**COC[C@@](N)(O)[N+](=O)[O-], C3H8N2O4**

Rotational constants (GHz): 2.196, 1.322, 1.164

17
COC[C@@](N)(O)[N+](=O)[O-]
H -2.2738 -1.1957 1.6647
N -1.4320 -1.3970 1.1424
O 0.9908 0.7840 -0.3966
H 1.1482 -0.8027 0.9304
O -1.9685 1.5493 -0.5724
H 2.5686 1.6672 -1.2941
C 2.2946 0.6823 -0.9306
O -0.8996 0.7395 1.6529
O -1.9557 -0.4407 -1.4390
N -1.6846 0.3681 -0.5650
H -0.6277 1.5796 1.2650
H -1.6447 -2.0227 0.3785
H 0.4868 -1.2039 -0.6809
C -0.8595 -0.2008 0.6637
H 2.3206 -0.0300 -1.7587
H 3.0064 0.3653 -0.1642
C 0.5301 -0.4417 0.1039

**CN(CCCO)c1cc(Br)cc(NOCN)c1C(=O)CO, C13H20BrN3O4**

Rotational constants (GHz): 0.273, 0.170, 0.112

41
CN(CCCO)c1cc(Br)cc(NOCN)c1C(=O)CO
H -1.9097 1.1436 0.6119
H 0.6877 2.9970 1.8044
O -2.6480 -1.0178 2.5231
H -0.7767 -1.0591 4.3199
C 0.9247 0.7422 0.5618
C 2.9169 0.9578 -0.7543
O -3.3813 -0.1151 -0.0678
C -2.1278 0.5037 -0.2366
H -0.5428 0.6701 4.4626
H -2.9120 0.1747 4.1892
H 3.0281 -0.1707 -2.5807
Br 4.6415 1.6925 -0.9785
H -0.1970 2.4067 3.2072
C 0.3779 -0.0862 -0.4370
O -1.3721 -1.6713 -0.6989
N 0.1850 0.9707 1.7486
C 1.2972 -1.1905 -4.7523
N 0.0879 -1.5939 -5.3807
C -2.2610 0.0893 3.3150
C -0.8293 -0.1198 3.7664
N 0.5954 -1.2492 -2.5519
H -2.1077 1.1187 -1.1452
H -3.1588 -0.7062 1.7670
H 2.6488 1.9101 1.1390
H -0.1241 -1.0789 1.9971
C 2.4368 0.0936 -1.7208
H 0.0395 -2.5972 -5.4844
O 1.5505 -1.7575 -3.4530
C 1.1619 -0.4447 -1.5530
H -0.7158 -1.2797 -4.8563
H 1.5210 2.0259 3.0393
C 0.1540 -0.2255 2.6116
H -2.3448 1.0217 2.7496
C 0.5800 2.1589 2.4885
C 2.2021 1.2784 0.3890
H 1.3068 -0.1050 -4.6589
H 0.0780 -2.0270 -2.1660
H 2.1520 -1.5242 -5.3354
H -3.2894 -0.9907 -0.4702
H 1.1628 -0.4128 3.0072
C -1.0382 -0.5323 -0.4164